# Conformers of CCO[C@H]1CCC[C@@H]1/C=N/CN(C)c1cnno1 (calculated, gas phase, atoms numbered as in the SMILES, hydrogens last, ±0.1 kcal/mol)

{"conformer": "1", "shape": "C1-C2-O3-C4 -173°; C2-O3-C4-C5 169°; C7-C8-C9-N10 123°; C9-N10-C11-N12 -118°; N10-C11-N12-C13 -69°", "energy_above_the_lowest_kcal_per_mol": 0.00}
{"conformer": "2", "shape": "C1-C2-O3-C4 83°; C2-O3-C4-C5 83°; C7-C8-C9-N10 4°; C9-N10-C11-N12 120°; N10-C11-N12-C13 73°", "energy_above_the_lowest_kcal_per_mol": 0.05}
{"conformer": "3", "shape": "C1-C2-O3-C4 -82°; C2-O3-C4-C5 161°; C7-C8-C9-N10 -113°; C9-N10-C11-N12 -118°; N10-C11-N12-C13 -73°", "energy_above_the_lowest_kcal_per_mol": 0.31}
{"conformer": "4", "shape": "C1-C2-O3-C4 180°; C2-O3-C4-C5 166°; C7-C8-C9-N10 -9°; C9-N10-C11-N12 -119°; N10-C11-N12-C13 -70°", "energy_above_the_lowest_kcal_per_mol": 0.42}
{"conformer": "5", "shape": "C1-C2-O3-C4 -179°; C2-O3-C4-C5 170°; C7-C8-C9-N10 130°; C9-N10-C11-N12 127°; N10-C11-N12-C13 -64°", "energy_above_the_lowest_kcal_per_mol": 1.76}